Bonds broken and formed, calculated (isolated molecules, 298.15 K, bond dissociation enthalpies in kJ/mol, from a machine-learned potential, ±2 kJ/mol)

COC(=O)CC=CC=O + hydrogen peroxide (OO) -> O=CC=CCC(=O)O + methyl hydroperoxide (COO); broken C-O in COC(=O)CC=CC=O 422, O-O in hydrogen peroxide (OO) 210; formed C-O in O=CC=CCC(=O)O 459, O-O in methyl hydroperoxide (COO) 184; ΔH 632 - 643 = -11 kJ/mol

COC(=O)CC=CCN + methane (C) -> methylamine (CN) + CC=CCC(=O)OC; broken N-C in COC(=O)CC=CCN 298, C-H in methane (C) 438; formed N-C in methylamine (CN) 352, C-H in CC=CCC(=O)OC 366; ΔH 736 - 718 = 18 kJ/mol

COC(=O)CC=CCO + ammonia (N) -> methylamine (CN) + O=C(O)CC=CCO; broken C-O in COC(=O)CC=CCO 370, N-H in ammonia (N) 449; formed C-N in methylamine (CN) 352, O-H in O=C(O)CC=CCO 460; ΔH 819 - 812 = 7 kJ/mol

COC(=O)CC=CF + hydrogen fluoride (F) -> fluoromethane (CF) + O=C(O)CC=CF; broken C-O in COC(=O)CC=CF 369, F-H in hydrogen fluoride (F) 570; formed C-F in fluoromethane (CF) 461, O-H in O=C(O)CC=CF 461; ΔH 939 - 922 = 17 kJ/mol